**Conformers (calculated, gas phase, atoms numbered as in the SMILES, hydrogens last, ±0.4 kJ/mol)**

**C=C(/C=C\c1ccc(Cl)cc1)Oc1ccccc1**

conformer	shape	relative energy (kJ/mol)
1	C1-C2-C3-C4 166°; C3-C4-C5-C6 -50°; C1-C2-O12-C13 120°; C2-O12-C13-C14 -17°	0.00
2	C1-C2-C3-C4 169°; C3-C4-C5-C6 140°; C1-C2-O12-C13 -10°; C2-O12-C13-C14 -72°	8.38
3	C1-C2-C3-C4 -167°; C3-C4-C5-C6 41°; C1-C2-O12-C13 24°; C2-O12-C13-C14 50°	8.51
4	C1-C2-C3-C4 39°; C3-C4-C5-C6 44°; C1-C2-O12-C13 2°; C2-O12-C13-C14 85°	12.02
5	C1-C2-C3-C4 47°; C3-C4-C5-C6 41°; C1-C2-O12-C13 1°; C2-O12-C13-C14 -93°	12.05

**C=C(/C=C\c1ccc(Cl)cc1)[N+](=O)[O-]**

conformer	shape	relative energy (kJ/mol)
1	C1-C2-C3-C4 -44°; C3-C4-C5-C6 137°; C1-C2-N12-O13 179°	0.00
2	C1-C2-C3-C4 146°; C3-C4-C5-C6 144°; C1-C2-N12-O13 143°	3.71

**C=C(/C=C/c1ccc(F)cc1)B(O)O**

conformer	shape	relative energy (kJ/mol)
1	C1-C2-C3-C4 179°; C3-C4-C5-C6 3°; C1-C2-B12-O13 -147°; C2-B12-O13-H23 179°; C2-B12-O14-H24 6°	0.00
2	C1-C2-C3-C4 -37°; C3-C4-C5-C6 165°; C1-C2-B12-O13 21°; C2-B12-O13-H23 4°; C2-B12-O14-H24 180°	6.15
3	C1-C2-C3-C4 -178°; C3-C4-C5-C6 -2°; C1-C2-B12-O13 12°; C2-B12-O13-H23 -178°; C2-B12-O14-H24 179°	11.42
4	C1-C2-C3-C4 33°; C3-C4-C5-C6 11°; C1-C2-B12-O13 -8°; C2-B12-O13-H23 179°; C2-B12-O14-H24 -179°	15.94

**C=C(/C=C\c1ccc(F)cc1)B(O)O**

conformer	shape	relative energy (kJ/mol)
1	C1-C2-C3-C4 -147°; C3-C4-C5-C6 35°; C1-C2-B12-O13 -150°; C2-B12-O13-H23 -7°; C2-B12-O14-H24 -176°	0.00
2	C1-C2-C3-C4 154°; C3-C4-C5-C6 140°; C1-C2-B12-O13 -38°; C2-B12-O13-H23 -7°; C2-B12-O14-H24 -179°	7.65
3	C1-C2-C3-C4 153°; C3-C4-C5-C6 143°; C1-C2-B12-O13 -36°; C2-B12-O13-H23 -6°; C2-B12-O14-H24 6°	10.52